Geometry, calculated (isolated molecules, Å, at the energy minimum):

**C/C=C\OS(=O)(=O)O, C3H6O4S**

14
C3H6O4S
H 1.69 1.71 1.61
C -0.71 -0.21 0.63
O -0.03 -0.78 -0.46
O 0.05 -1.68 -2.65
C 1.46 0.64 1.58
H 1.93 0.22 0.69
H -1.77 -0.38 0.63
H -0.60 0.80 2.40
C -0.02 0.42 1.57
H -0.05 0.76 -2.77
O -0.88 0.55 -2.33
O -2.15 -1.31 -1.55
H 1.91 0.19 2.46
S -0.81 -0.94 -1.81

Rotational constants (GHz): 3.826, 1.078, 1.018

**C/C=C\Oc1ccccc1, C9H10O**

20
C9H10O
H -1.94 -1.76 0.23
C 1.68 0.20 -2.34
H 1.97 -1.81 -1.64
C -0.81 1.33 2.25
C -2.26 -0.58 2.00
H -2.34 0.80 3.65
C -0.60 -0.10 0.33
C -1.63 -0.90 0.81
H -0.48 2.19 2.81
C -1.85 0.54 2.73
H 0.13 1.44 -1.57
C 0.61 0.47 -1.59
H 3.44 -1.01 -2.21
C -0.17 1.01 1.05
C 2.37 -1.13 -2.39
H -3.06 -1.20 2.37
H 2.04 1.00 -2.96
H 2.26 -1.59 -3.37
H 0.65 1.60 0.69
O -0.01 -0.50 -0.84

Rotational constants (GHz): 4.018, 0.689, 0.620